Conformers of CC(=O)N[C@@H]1NC[C@H](OCP(C)C)C[C@@H]1Cc1nnon1, calculated (isolated molecules, atoms numbered as in the SMILES, hydrogens last, ±0.1 kcal/mol)

conformer,shape,energy above the lowest (kcal/mol)
1,C1-C2-N4-C5 -178°; C2-N4-C5-N6 -66°; C7-C8-O9-C10 119°; C8-O9-C10-P11 -73°; O9-C10-P11-C12 -73°; N4 on C5 axial; O9 on C8 equatorial; C16 on C15 equatorial; hydrogen bond N4-H···N21 2.14 Å,0.00
2,C1-C2-N4-C5 167°; C2-N4-C5-N6 -139°; C7-C8-O9-C10 158°; C8-O9-C10-P11 -78°; O9-C10-P11-C12 -176°; N4 on C5 axial; O9 on C8 equatorial; C16 on C15 equatorial,0.65
3,C1-C2-N4-C5 169°; C2-N4-C5-N6 -137°; C7-C8-O9-C10 168°; C8-O9-C10-P11 -172°; O9-C10-P11-C12 -172°; N4 on C5 axial; O9 on C8 equatorial; C16 on C15 equatorial,1.64
4,C1-C2-N4-C5 173°; C2-N4-C5-N6 -139°; C7-C8-O9-C10 74°; C8-O9-C10-P11 78°; O9-C10-P11-C12 75°; hydrogen bond N4-H···O9 2.17 Å,1.95
5,C1-C2-N4-C5 175°; C2-N4-C5-N6 -142°; C7-C8-O9-C10 82°; C8-O9-C10-P11 78°; O9-C10-P11-C12 176°,4.09